**Conformers of Cc1cccc(CF)c1, computed (gas phase, atoms numbered as in the SMILES, hydrogens last, ±0.1 kcal/mol)**

{"conformer": "1", "shape": "C5-C6-C7-F8 180°", "energy_above_the_lowest_kcal_per_mol": 0.00}
{"conformer": "2", "shape": "C5-C6-C7-F8 0°", "energy_above_the_lowest_kcal_per_mol": 0.06}